# Conformers, calculated (gas phase, atoms numbered as in the SMILES, hydrogens last, ±0.1 kcal/mol)

## CC(=O)/C=N/CCF

conformer	shape	ΔE (kcal/mol)
1	C1-C2-C4-N5 0°; C4-N5-C6-C7 -113°; N5-C6-C7-F8 68°	0.00
2	C1-C2-C4-N5 0°; C4-N5-C6-C7 -124°; N5-C6-C7-F8 -175°	0.97

## CC(=O)/C=N\CCF

conformer	shape	ΔE (kcal/mol)
1	C1-C2-C4-N5 129°; C4-N5-C6-C7 -93°; N5-C6-C7-F8 67°	0.00
2	C1-C2-C4-N5 146°; C4-N5-C6-C7 -135°; N5-C6-C7-F8 71°	0.37
3	C1-C2-C4-N5 175°; C4-N5-C6-C7 -176°; N5-C6-C7-F8 180°	0.65
4	C1-C2-C4-N5 -150°; C4-N5-C6-C7 -96°; N5-C6-C7-F8 -170°	1.25
5	C1-C2-C4-N5 -156°; C4-N5-C6-C7 -90°; N5-C6-C7-F8 -67°	1.49

## CC(=O)/C=N\CCN

conformer	shape	ΔE (kcal/mol)
1	C1-C2-C4-N5 142°; C4-N5-C6-C7 -86°; N5-C6-C7-N8 70°; C6-C7-N8-H17 72°	0.00
2	C1-C2-C4-N5 -168°; C4-N5-C6-C7 171°; N5-C6-C7-N8 -62°; C6-C7-N8-H17 64°	0.38
3	C1-C2-C4-N5 144°; C4-N5-C6-C7 107°; N5-C6-C7-N8 -63°; C6-C7-N8-H17 -46°	0.48
4	C1-C2-C4-N5 146°; C4-N5-C6-C7 107°; N5-C6-C7-N8 63°; C6-C7-N8-H17 -57°	1.51